Bond strengths of NNc1cc[nH]c1 (calculated, isolated molecules, 298.15 K, machine-learned potential, ±1.8 kJ/mol):

bond: radicals formed, bond dissociation enthalpy (kJ/mol)
N-N: [NH2] + [NH]c1cc[nH]c1, 207.5
C-N: [NH]N + [c]1cc[nH]c1, 362.4
N-H: [NH]Nc1cc[nH]c1 + [H], 335.9
N-H: N[N]c1cc[nH]c1 + [H], 307.4
C-H: NNc1[c]c[nH]c1 + [H], 502.0
C-H: NNc1c[c][nH]c1 + [H], 499.5
N-H: NNC1=C[N]C=C1 + [H], 354.3
C-H: NNc1[c][nH]cc1 + [H], 474.1